Conformers (computed, gas phase, atoms numbered as in the SMILES, hydrogens last, ±0.1 kcal/mol)

O=S(=O)(NCCNO)c1n[nH]nc1C[C@@H]1CC[C@H](F)NC1

conformer  shape                                                                                                                                                                                                 ΔE (kcal/mol)
1          O1-S2-N4-C5 -124°; S2-N4-C5-C6 -164°; N4-C5-C6-N7 -78°; C5-C6-N7-O8 54°; C6-N7-O8-H28 126°; C14 on C15 equatorial; F19 on C18 axial; hydrogen bond N4-H···O8 2.14 Å                                   0.00
2          O1-S2-N4-C5 -37°; S2-N4-C5-C6 -93°; N4-C5-C6-N7 -176°; C5-C6-N7-O8 57°; C6-N7-O8-H28 126°; C14 on C15 axial; F19 on C18 equatorial; hydrogen bond N4-H···N20 2.18 Å; hydrogen bond N20-H···O3 2.11 Å  1.88
3          O1-S2-N4-C5 -164°; S2-N4-C5-C6 -153°; N4-C5-C6-N7 -179°; C5-C6-N7-O8 57°; C6-N7-O8-H28 126°; C14 on C15 equatorial; F19 on C18 axial                                                                  2.07
4          O1-S2-N4-C5 54°; S2-N4-C5-C6 102°; N4-C5-C6-N7 77°; C5-C6-N7-O8 -70°; C6-N7-O8-H28 139°; C14 on C15 equatorial; F19 on C18 axial; hydrogen bond N4-H···O8 2.14 Å                                      3.12
5          O1-S2-N4-C5 54°; S2-N4-C5-C6 -112°; N4-C5-C6-N7 76°; C5-C6-N7-O8 -165°; C6-N7-O8-H28 -127°; C14 on C15 equatorial; F19 on C18 axial                                                                   3.65

O=S(=O)(NCCO)c1cnccc1[C@@H](O)C(F)(F)F

conformer  shape                                                                                                                                                       ΔE (kcal/mol)
1          O1-S2-N4-C5 -175°; S2-N4-C5-C6 179°; N4-C5-C6-O7 58°; C5-C6-O7-H25 77°; O1-S2-C8-C9 141°; hydrogen bond N4-H···O15 2.25 Å; hydrogen bond O15-H···O1 1.81 Å  0.00
2          O1-S2-N4-C5 164°; S2-N4-C5-C6 -88°; N4-C5-C6-O7 -58°; C5-C6-O7-H25 166°; O1-S2-C8-C9 -136°                                                                  0.76
3          O1-S2-N4-C5 175°; S2-N4-C5-C6 -179°; N4-C5-C6-O7 58°; C5-C6-O7-H25 -174°; O1-S2-C8-C9 -47°; hydrogen bond O15-H···O3 1.95 Å                                 1.24
4          O1-S2-N4-C5 166°; S2-N4-C5-C6 -178°; N4-C5-C6-O7 57°; C5-C6-O7-H25 76°; O1-S2-C8-C9 -135°                                                                   1.28
5          O1-S2-N4-C5 -43°; S2-N4-C5-C6 -61°; N4-C5-C6-O7 -49°; C5-C6-O7-H25 89°; O1-S2-C8-C9 -31°; hydrogen bond O15-H···O3 1.73 Å                                   1.77

O=S(=O)(NCCO)c1nnc2n[nH]cc2c1/C=N/c1nnns1

conformer  shape                                                                                                                      ΔE (kcal/mol)
1          O1-S2-N4-C5 180°; S2-N4-C5-C6 150°; N4-C5-C6-O7 -47°; C5-C6-O7-H29 -41°; O1-S2-C8-N9 108°; hydrogen bond O7-H···N9 2.21 Å  0.00
2          O1-S2-N4-C5 -179°; S2-N4-C5-C6 -149°; N4-C5-C6-O7 64°; C5-C6-O7-H29 -50°; O1-S2-C8-N9 90°                                  1.30
3          O1-S2-N4-C5 178°; S2-N4-C5-C6 -97°; N4-C5-C6-O7 -60°; C5-C6-O7-H29 65°; O1-S2-C8-N9 91°                                    1.36
4          O1-S2-N4-C5 179°; S2-N4-C5-C6 -153°; N4-C5-C6-O7 63°; C5-C6-O7-H29 -49°; O1-S2-C8-N9 94°                                   1.41
5          O1-S2-N4-C5 -43°; S2-N4-C5-C6 101°; N4-C5-C6-O7 179°; C5-C6-O7-H29 80°; O1-S2-C8-N9 135°                                   3.16